Computed reaction enthalpies from bond strengths (gas phase, 298.15 K, bond dissociation enthalpies in kJ/mol, ±2 kJ/mol):

ClN1CCN(C2CC2)CC1 + ClCl → ClC1CC1N1CCN(Cl)CC1 + Cl: ΔH -111.3 kJ/mol
  broken: C-H in ClN1CCN(C2CC2)CC1 458.5, Cl-Cl in ClCl 242.0
  formed: C-Cl in ClC1CC1N1CCN(Cl)CC1 380.7, H-Cl in Cl 431.1